Relaxed molecules: computed positions (Å); atoms in no particular order

| atom | x (Å) | y (Å) | z (Å) |
| --- | --- | --- | --- |
| C1 | 0.084 | -0.051 | 0.550 |
| C2 | -1.126 | -0.952 | -1.422 |
| H3 | 2.516 | 1.306 | 0.315 |
| H4 | -0.875 | -0.721 | -2.462 |
| S5 | 0.501 | 1.337 | 1.571 |
| H6 | -3.092 | -1.060 | -0.117 |
| O7 | 0.090 | 2.561 | 0.848 |
| H8 | 0.394 | -1.029 | 0.892 |
| S9 | -2.950 | -1.019 | -1.447 |
| H10 | 2.602 | 0.206 | 1.733 |
| C11 | 2.282 | 1.181 | 1.369 |
| H12 | -1.033 | -2.876 | -1.433 |
| H13 | -0.941 | 1.161 | -0.804 |
| C14 | -0.651 | 0.151 | -0.539 |
| H15 | 2.739 | 1.970 | 1.961 |
| O16 | -0.543 | -2.164 | -1.015 |

Bonds of each atom but hydrogen, with their lengths:
C1: S5 1.773, H8 1.081, C14 1.329
C2: H4 1.095, S9 1.825, C14 1.491, O16 1.405
S5: C1 1.773, O7 1.480, C11 1.799
O7: S5 1.480
S9: C2 1.825, H6 1.338
C11: H3 1.087, S5 1.799, H10 1.089, H15 1.087
C14: C1 1.329, C2 1.491, H13 1.084
O16: C2 1.405, H12 0.960

Double bonds: C1=C14, S5=O7

SMILES: C[S@@](=O)/C=C/[C@@H](O)S

Atoms in the order of the SMILES: C11, S5, O7, C1, C14, C2, O16, S9


| atom | x (Å) | y (Å) | z (Å) |
| --- | --- | --- | --- |
| H1 | -2.585 | 1.809 | 0.509 |
| H2 | -2.496 | -0.585 | 0.347 |
| H3 | 2.302 | -0.924 | -2.084 |
| H4 | -0.263 | 0.952 | 1.834 |
| H5 | 0.220 | -1.360 | 1.132 |
| O6 | 0.128 | -1.282 | -1.483 |
| H7 | -1.748 | 0.795 | -1.493 |
| C8 | -0.113 | 0.743 | 0.773 |
| Si9 | -1.817 | 0.667 | -0.031 |
| C10 | 0.734 | -0.510 | 0.682 |
| O11 | 2.265 | -0.680 | -1.150 |
| H12 | 0.450 | 1.583 | 0.361 |
| C13 | 1.004 | -0.878 | -0.762 |
| F14 | 1.920 | -0.331 | 1.366 |

Bonds of each atom but hydrogen, with their lengths:
O6: C13 1.204
C8: H4 1.092, Si9 1.886, C10 1.515, H12 1.092
Si9: H1 1.478, H2 1.474, H7 1.469, C8 1.886
C10: H5 1.091, C8 1.515, C13 1.514, F14 1.381
O11: H3 0.966, C13 1.334
C13: O6 1.204, C10 1.514, O11 1.334
F14: C10 1.381

Double bond: O6=C13

SMILES: O=C(O)[C@@H](F)C[SiH3]

Atoms in the order of the SMILES: O6, C13, O11, C10, F14, C8, Si9